Deprotonation enthalpy by substituent (calculated, gas phase, 298.15 K, ±0.5 kcal/mol)

{"substituent": "nitro", "molecule": "CN1CC([N+](=O)[O-])CC1=O", "product": "CN1C[C-]([N+](=O)[O-])CC1=O", "deprotonation_enthalpy_kcal_per_mol": 343.8}
{"substituent": "formyl", "molecule": "CN1CC(C=O)CC1=O", "product": "CN1C[C-](C=O)CC1=O", "deprotonation_enthalpy_kcal_per_mol": 354.3}
{"substituent": "acetyl", "molecule": "CC(=O)C1CC(=O)N(C)C1", "product": "CC(=O)[C-]1CC(=O)N(C)C1", "deprotonation_enthalpy_kcal_per_mol": 356.5}
{"substituent": "carboxy", "molecule": "CN1CC(C(=O)O)CC1=O", "product": "CN1C[C-](C(=O)O)CC1=O", "deprotonation_enthalpy_kcal_per_mol": 357.7}
{"substituent": "methylsulfonyl", "molecule": "CN1CC(S(C)(=O)=O)CC1=O", "product": "CN1C[C-](S(C)(=O)=O)CC1=O", "deprotonation_enthalpy_kcal_per_mol": 359.3}
{"substituent": "methoxycarbonyl", "molecule": "COC(=O)C1CC(=O)N(C)C1", "product": "COC(=O)[C-]1CC(=O)N(C)C1", "deprotonation_enthalpy_kcal_per_mol": 360.7}
{"substituent": "carbamoyl", "molecule": "CN1CC(C(N)=O)CC1=O", "product": "CN1C[C-](C(N)=O)CC1=O", "deprotonation_enthalpy_kcal_per_mol": 363.8}
{"substituent": "cyano", "molecule": "CN1CC(C#N)CC1=O", "product": "CN1C[C-](C#N)CC1=O", "deprotonation_enthalpy_kcal_per_mol": 364.0}